Calculated reaction thermochemistry (isolated molecules, 298.15 K, from a machine-learned potential, ±0.8 kcal/mol)

| reaction | type | heat of reaction (kcal/mol) | Gibbs energy of reaction (kcal/mol) | log10 K |
| --- | --- | --- | --- | --- |
| COc1cc(C(=O)O)nc(N)n1 = COc1ccnc(N)n1 + O=C=O (carbon dioxide) | loss of carbon dioxide | -3.9 | -14.7 | 10.8 |
| COc1cc(C(=O)O)nc(N)n1 + C (methane) = COc1cc(C)nc(N)n1 + O=CO (formic acid) | exchange of groups with methane | 7.0 | 4.4 | -3.3 |
| COc1cc(C(C)(C)C)nc(SC)n1 + O[N+](=O)[O-] (nitric acid) = COc1nc(SC)nc(C(C)(C)C)c1[N+](=O)[O-] + O (water) | nitration of the aromatic ring with nitric acid | -19.3 | -17.8 | 13.0 |
| COc1cc(C(C)(C)C)nc(SC)n1 + C (methane) = CC(C)C (isobutane) + COc1cc(C)nc(SC)n1 | exchange of groups with methane | 4.4 | 1.8 | -1.3 |
| COc1cc(C(C)C)nc(OC(C)=O)n1 + O[N+](=O)[O-] (nitric acid) = COc1nc(OC(C)=O)nc(C(C)C)c1[N+](=O)[O-] + O (water) | nitration of the aromatic ring with nitric acid | -21.5 | -20.3 | 14.9 |
| COc1cc(C(C)C)nc(OC(C)=O)n1 + ClCl (chlorine) = CC(=O)Oc1nc(OCCl)cc(C(C)C)n1 + Cl (hydrogen chloride) | chlorination of a saturated carbon | -28.6 | -27.7 | 20.3 |